Isomers (calculated, isolated molecules, 298.15 K, ±0.2 kcal/mol)

C8H13F:

{"isomer": "CC(C)/C=C/C=C/CF", "delta_h_relative_to_the_lowest_isomer_listed_kcal_per_mol": 0.0}
{"isomer": "CC(C)/C=C\\C=C\\CF", "delta_h_relative_to_the_lowest_isomer_listed_kcal_per_mol": 1.4}
{"isomer": "CC(C)/C=C/C=C\\CF", "delta_h_relative_to_the_lowest_isomer_listed_kcal_per_mol": 1.7}
{"isomer": "CC(C)/C=C\\C=C/CF", "delta_h_relative_to_the_lowest_isomer_listed_kcal_per_mol": 3.2}

C11H7F4N3OS:

{"isomer": "F[C@H]1[C@H](/N=C/c2cc3ncsc3cn2)[C@@H]1OC(F)(F)F", "delta_h_relative_to_the_lowest_isomer_listed_kcal_per_mol": 0.0}
{"isomer": "F[C@H]1[C@@H](/N=C/c2cc3ncsc3cn2)[C@H]1OC(F)(F)F", "delta_h_relative_to_the_lowest_isomer_listed_kcal_per_mol": 5.0}
{"isomer": "F[C@H]1[C@H](/N=C\\c2cc3ncsc3cn2)[C@@H]1OC(F)(F)F", "delta_h_relative_to_the_lowest_isomer_listed_kcal_per_mol": 5.1}
{"isomer": "F[C@H]1[C@H](/N=C\\c2cc3ncsc3cn2)[C@H]1OC(F)(F)F", "delta_h_relative_to_the_lowest_isomer_listed_kcal_per_mol": 5.6}

C11H11ClO2:

{"isomer": "Cc1ccc(COC(=O)/C=C/Cl)cc1", "delta_h_relative_to_the_lowest_isomer_listed_kcal_per_mol": 0.0}
{"isomer": "Cc1ccc(COC(=O)/C=C\\Cl)cc1", "delta_h_relative_to_the_lowest_isomer_listed_kcal_per_mol": 3.1}